## Acidities, calculated (gas phase, 298.15 K, ±0.5 kcal/mol)

### CC(C)CC(=O)CP(=O)(O)O

ion formed: atom, deprotonation enthalpy (kcal/mol)
CC(C)CC(=O)CP(=O)([O-])O: O, 325.5

### CC(C)CC(=O)CS

CC(C)CC(=O)C[S-]: S, 343.2
CC(C)CC(=O)[CH-]S: C, 354.0
CC(C)[CH-]C(=O)CS: C, 356.1

### CC(C)CC(=O)C[N+](=O)[O-]

CC(C)CC(=O)[CH-][N+](=O)[O-]: C, 330.7
CC(C)[CH-]C(=O)C[N+](=O)[O-]: C, 349.1